Tautomers (calculated, gas phase, 298.15 K, ±2 kJ/mol):

| tautomer A | tautomer B | ΔH (A to B) (kJ/mol) | ΔG (A to B) (kJ/mol) |
| --- | --- | --- | --- |
| CN(C)c1ccc2[nH]c(S)nc2c1 | CN(C)c1ccc2nc(S)[nH]c2c1 | 0.3 | -0.8 |
| CN(C)c1ccc2[nH]c(=S)[nH]c2c1 | CN(C)c1ccc2nc(S)[nH]c2c1 | 37.0 | 34.1 |
| COC(O)=C1CCCC(C(F)(F)F)C1 | COC(=O)C1CCCC(C(F)(F)F)C1 | -114.1 | -111.7 |
| C#CC1CCCCCC(C=C(O)C2CCOC2)C1 | C#CC1CCCCCC(CC(=O)C2CCOC2)C1 | -51.4 | -50.6 |
| C#CC1CCCCCC(CC(O)=C2CCOC2)C1 | C#CC1CCCCCC(CC(=O)C2CCOC2)C1 | -42.0 | -42.3 |
| CCOC(O)C(=N)N(C)C | CCOC(=O)C(N)N(C)C | -45.9 | -44.6 |
| CCOC(O)=C(N)N(C)C | CCOC(=O)C(N)N(C)C | -97.6 | -94.9 |